Enthalpies of homolysis, computed (isolated molecules, 298.15 K, some bonds left out, ±0.5 kcal/mol):

NCNC(=S)NC(=O)O:

bond	radicals formed	enthalpy of homolysis (kcal/mol)
C-O	NCNC(=S)N[C]=O + [OH]	110.8
N-H	NC[N]C(=S)NC(=O)O + [H]	104.2
N-H	[NH]CNC(=S)NC(=O)O + [H]	102.3
O-H	NCNC(=S)NC([O])=O + [H]	101.7
C-N	NCN[C]=S + [NH]C(=O)O	101.0
C-N	[NH]CN + O=C(O)N[C]=S	100.6
C-N	[NH]C(=S)NCN + O=[C]O	97.6
N-H	NCNC(=S)[N]C(=O)O + [H]	97.0
C-H	N[CH]NC(=S)NC(=O)O + [H]	91.9
C-N	[NH2] + [CH2]NC(=S)NC(=O)O	82.5
C-N	[CH2]N + [NH]C(=S)NC(=O)O	80.9

NNC(N)=S:

bond	radicals formed	enthalpy of homolysis (kcal/mol)
N-H	[NH]C(=S)NN + [H]	98.1
C-N	NN[C]=S + [NH2]	93.6
N-H	[NH]NC(N)=S + [H]	81.3
N-H	N[N]C(N)=S + [H]	77.4
C-N	[NH]N + N[C]=S	76.6
N-N	[NH2] + [NH]C(N)=S	62.8

O=CNC(=S)NC=O:

bond	radicals formed	enthalpy of homolysis (kcal/mol)
C-N	[NH]C=O + O=CN[C]=S	99.2
N-H	O=C[N]C(=S)NC=O + [H]	97.2
C-H	O=[C]NC(=S)NC=O + [H]	96.1
C-N	[CH]=O + [NH]C(=S)NC=O	85.2

O=[N+]([O-])NC(=S)NCF:

bond	radicals formed	enthalpy of homolysis (kcal/mol)
C-F	[CH2]NC(=S)N[N+](=O)[O-] + [F]	105.8
N-H	O=[N+]([O-])NC(=S)[N]CF + [H]	99.1
C-H	O=[N+]([O-])NC(=S)N[CH]F + [H]	97.4
C-N	O=[N+]([O-])N[C]=S + [NH]CF	92.3
C-N	[NH][N+](=O)[O-] + FCN[C]=S	88.6
N-H	O=[N+]([O-])[N]C(=S)NCF + [H]	88.5
C-N	[NH]C(=S)N[N+](=O)[O-] + [CH2]F	86.0
N-N	O=[N+][O-] + [NH]C(=S)NCF	36.6

OCNC(=S)NCF:

bond	radicals formed	enthalpy of homolysis (kcal/mol)
O-H	[O]CNC(=S)NCF + [H]	108.6
C-F	[CH2]NC(=S)NCO + [F]	108.2
N-H	OCNC(=S)[N]CF + [H]	101.6
N-H	OC[N]C(=S)NCF + [H]	101.4
C-H	OCNC(=S)N[CH]F + [H]	98.7
C-N	[NH]CO + FCN[C]=S	95.0
C-O	[OH] + [CH2]NC(=S)NCF	94.3
C-H	O[CH]NC(=S)NCF + [H]	94.1
C-N	OCN[C]=S + [NH]CF	92.1
C-N	[NH]C(=S)NCO + [CH2]F	85.9
C-N	[CH2]O + [NH]C(=S)NCF	84.3

OCNC(=S)NCl:

bond	radicals formed	enthalpy of homolysis (kcal/mol)
O-H	[O]CNC(=S)NCl + [H]	107.8
N-H	OC[N]C(=S)NCl + [H]	103.6
C-H	O[CH]NC(=S)NCl + [H]	96.3
C-O	[OH] + [CH2]NC(=S)NCl	93.1
N-H	OCNC(=S)[N]Cl + [H]	89.9
C-N	[CH2]O + [NH]C(=S)NCl	86.9
C-N	OCN[C]=S + [NH]Cl	79.9
Cl-N	[NH]C(=S)NCO + [Cl]	51.5

ONC(=S)NC1CO1:

bond	radicals formed	enthalpy of homolysis (kcal/mol)
C-H	ONC(=S)NC1[CH]O1 + [H]	102.4
C-H	ONC(=S)N[C]1CO1 + [H]	101.3
N-H	ONC(=S)[N]C1CO1 + [H]	95.1
C-N	[NH]C(=S)NO + [CH]1CO1	89.6
C-N	ON[C]=S + [NH]C1CO1	86.9
N-H	O[N]C(=S)NC1CO1 + [H]	79.3
C-N	[NH]O + S=[C]NC1CO1	74.2
O-H	[O]NC(=S)NC1CO1 + [H]	73.6
N-O	[OH] + [NH]C(=S)NC1CO1	56.7

[SiH3]NC(=S)NS:

bond	radicals formed	enthalpy of homolysis (kcal/mol)
C-N	[NH][SiH3] + S=[C]NS	102.8
N-Si	[SiH3] + [NH]C(=S)NS	99.6
N-H	[SiH3][N]C(=S)NS + [H]	98.6
Si-H	[SiH2]NC(=S)NS + [H]	91.8
N-H	[SiH3]NC(=S)[N]S + [H]	84.3
C-N	[SiH3]N[C]=S + [NH]S	78.4
S-H	[SiH3]NC(=S)N[S] + [H]	71.9
N-S	[NH]C(=S)N[SiH3] + [SH]	61.0